Tautomeric equilibria (computed, gas phase, 298.15 K, machine-learned potential, ±0.02 eV)

{"tautomer_a": "CC(O)=NC(C)C=C(O)O", "tautomer_b": "CC(=O)NC(C)CC(=O)O", "delta_h_a_to_b_ev": -1.524, "delta_g_a_to_b_ev": -1.559}
{"tautomer_a": "CC(O)=NC(C)CC(=O)O", "tautomer_b": "CC(=O)NC(C)CC(=O)O", "delta_h_a_to_b_ev": -0.507, "delta_g_a_to_b_ev": -0.561}
{"tautomer_a": "CC(=O)NC(C)C=C(O)O", "tautomer_b": "CC(=O)NC(C)CC(=O)O", "delta_h_a_to_b_ev": -0.799, "delta_g_a_to_b_ev": -0.841}
{"tautomer_a": "C=C(O)NC(C)C=C(O)O", "tautomer_b": "CC(=O)NC(C)CC(=O)O", "delta_h_a_to_b_ev": -2.059, "delta_g_a_to_b_ev": -2.135}
{"tautomer_a": "C=C(O)NC(C)CC(C)(C)C", "tautomer_b": "CC(=O)NC(C)CC(C)(C)C", "delta_h_a_to_b_ev": -1.076, "delta_g_a_to_b_ev": -1.107}
{"tautomer_a": "CC(O)=NC(C)CC(C)(C)C", "tautomer_b": "CC(=O)NC(C)CC(C)(C)C", "delta_h_a_to_b_ev": -0.613, "delta_g_a_to_b_ev": -0.635}
{"tautomer_a": "CC(O)=NC(C)CC(C)C", "tautomer_b": "CC(=O)NC(C)CC(C)C", "delta_h_a_to_b_ev": -0.557, "delta_g_a_to_b_ev": -0.563}
{"tautomer_a": "C=C(O)NC(C)CC(C)C", "tautomer_b": "CC(=O)NC(C)CC(C)C", "delta_h_a_to_b_ev": -1.137, "delta_g_a_to_b_ev": -1.168}
{"tautomer_a": "C=C(O)NC(C)CC(F)(F)F", "tautomer_b": "CC(=O)NC(C)CC(F)(F)F", "delta_h_a_to_b_ev": -1.061, "delta_g_a_to_b_ev": -1.090}
{"tautomer_a": "CC(O)=NC(C)CC(F)(F)F", "tautomer_b": "CC(=O)NC(C)CC(F)(F)F", "delta_h_a_to_b_ev": -0.545, "delta_g_a_to_b_ev": -0.544}
{"tautomer_a": "CC(O)=NC(C)CCO", "tautomer_b": "CC(=O)NC(C)CCO", "delta_h_a_to_b_ev": -0.627, "delta_g_a_to_b_ev": -0.659}
{"tautomer_a": "C=C(O)NC(C)CCO", "tautomer_b": "CC(=O)NC(C)CCO", "delta_h_a_to_b_ev": -1.220, "delta_g_a_to_b_ev": -1.278}
{"tautomer_a": "CC(O)=NC(C)CCc1ccccc1", "tautomer_b": "CC(=O)NC(C)CCc1ccccc1", "delta_h_a_to_b_ev": -0.570, "delta_g_a_to_b_ev": -0.567}
{"tautomer_a": "C=C(O)NC(C)CCc1ccccc1", "tautomer_b": "CC(=O)NC(C)CCc1ccccc1", "delta_h_a_to_b_ev": -1.056, "delta_g_a_to_b_ev": -1.091}
{"tautomer_a": "CC(O)=NC(C)CF", "tautomer_b": "CC(=O)NC(C)CF", "delta_h_a_to_b_ev": -0.542, "delta_g_a_to_b_ev": -0.562}
{"tautomer_a": "C=C(O)NC(C)CF", "tautomer_b": "CC(=O)NC(C)CF", "delta_h_a_to_b_ev": -1.120, "delta_g_a_to_b_ev": -1.162}
{"tautomer_a": "CC(O)=NC(C)CN(C)C", "tautomer_b": "CC(=O)NC(C)CN(C)C", "delta_h_a_to_b_ev": -0.614, "delta_g_a_to_b_ev": -0.626}
{"tautomer_a": "C=C(O)NC(C)CN(C)C", "tautomer_b": "CC(=O)NC(C)CN(C)C", "delta_h_a_to_b_ev": -1.071, "delta_g_a_to_b_ev": -1.108}